Reaction enthalpies from bond strengths, computed (gas phase, 298.15 K, bond dissociation enthalpies in kJ/mol, from a machine-learned potential, ±2 kJ/mol)

NCC(=O)CC(=O)B(O)O + methane, C → CCC(=O)B(O)O + NCC=O; broken C-C in NCC(=O)CC(=O)B(O)O 314.7, C-H in methane, C 438.0; formed C-C in CCC(=O)B(O)O 339.8, C-H in NCC=O 371.8; ΔH 752.7 - 711.6 = 41.1 kJ/mol